Calculated reaction energies (gas phase, 298.15 K, ±4 kJ/mol)

| reaction | type | ΔH (kJ/mol) | ΔG (kJ/mol) | log10 K |
| --- | --- | --- | --- | --- |
| CC(C)c1cc(OCC(N)=O)ccc1Cl + hydrogen chloride (Cl) -> CC(C)c1cccc(OCC(N)=O)c1 + chlorine (ClCl) | reverse of the chlorination of the aromatic ring | 117 | 115 | -20.1 |
| CC(C)c1cc(OCC2CC2)cc([N+](=O)[O-])c1 + water (O) -> CC(C)c1cccc(OCC2CC2)c1 + nitric acid (O[N+](=O)[O-]) | reverse of the nitration of the aromatic ring with nitric acid | 133 | 126 | -22.2 |
| C=COc1cccc(C(C)C)c1 + water (O) -> CC(C)c1cccc(OCCO)c1 | reverse of the loss of water | -35 | 12 | -2.2 |
| CC(C)c1ccc([N+](=O)[O-])c(OCCc2ccccc2)c1 + water (O) -> CC(C)c1cccc(OCCc2ccccc2)c1 + nitric acid (O[N+](=O)[O-]) | reverse of the nitration of the aromatic ring with nitric acid | 111 | 103 | -18.1 |